Electron affinities of radicals (computed, gas phase, 298.15 K, machine-learned potential, ±0.5 kcal/mol)

radical,anion,electron affinity (kcal/mol)
[CH2]C(=O)OC(C)c1ccco1,[CH2-]C(=O)OC(C)c1ccco1,44.2
[CH2]C(=O)OC(C)c1cccs1,[CH2-]C(=O)OC(C)c1cccs1,44.7